Reaction energies, calculated (gas phase, 298.15 K, ±0.03 eV)

reaction                                                                                                   reaction enthalpy (eV)  ΔG (eV)
C=CCc1c[nH]c2ccccc12 + ClCl (chlorine) = C=CCc1c(Cl)[nH]c2ccccc12 + Cl (hydrogen chloride)                 -1.236                  -1.221
C=CCc1c[nH]c2ccccc12 + Br (hydrogen bromide) = BrCCCc1c[nH]c2ccccc12                                       -0.806                  -0.315
CC(=O)Cc1c[nH]c2ccccc12 + NO (hydroxylamine) = CC(Cc1c[nH]c2ccccc12)=NO + O (water)                        -0.485                  -0.412
CC(=O)Cc1c[nH]c2ccccc12 + O[N+](=O)[O-] (nitric acid) = CC(=O)Cc1c[nH]c2cc([N+](=O)[O-])ccc12 + O (water)  -1.374                  -1.311
CC(=O)Nc1c[nH]c2ccccc12 + O (water) = CC(=O)O (acetic acid) + Nc1c[nH]c2ccccc12                            0.244                   0.167
CC(=O)Nc1c[nH]c2ccccc12 + ClCl (chlorine) = CC(=O)Nc1c[nH]c2c(Cl)cccc12 + Cl (hydrogen chloride)           -1.314                  -1.290
CC(=O)c1c[nH]c2ccccc12 + [H][H] (hydrogen) = CC(O)c1c[nH]c2ccccc12                                         -0.419                  -0.032
CC(=O)c1c[nH]c2ccccc12 + O[N+](=O)[O-] (nitric acid) = CC(=O)c1c[nH]c2ccc([N+](=O)[O-])cc12 + O (water)    -1.350                  -1.288